**Bonds broken and formed, computed (gas phase, 298.15 K, bond dissociation enthalpies in kcal/mol, ±0.5 kcal/mol)**

CC(=O)CCOC(C)=S + hydrogen chloride, Cl -> chloromethane, CCl + CC(=O)CCOC=S
Broken: C-C in CC(=O)CCOC(C)=S 90.3, Cl-H in hydrogen chloride, Cl 103.0
Formed: C-Cl in chloromethane, CCl 83.6, C-H in CC(=O)CCOC=S 96.0
ΔH = 193.3 - 179.6 = 13.7 kcal/mol